# Calculated geometry (gas phase, Å, at the energy minimum)

28
C11H10F3NO3
C -1.62 2.58 -0.52
H -0.88 -3.48 -1.05
H 2.03 2.36 0.69
C 0.53 -5.21 0.36
O -0.43 -0.99 -1.31
H -0.54 5.45 -1.66
H -2.65 2.64 -0.86
C 0.52 -1.18 0.88
N -1.24 4.85 -1.26
C 0.01 -1.66 -0.39
C 0.55 3.58 -0.25
C -1.16 1.42 0.07
H 0.85 -3.33 -1.42
F 0.80 -5.75 1.54
C 0.15 1.32 0.53
O 1.32 0.37 2.38
H -2.04 4.75 -1.86
H 1.22 4.42 -0.38
H 1.21 1.30 2.60
C 0.08 -3.16 -0.66
F 1.52 -5.52 -0.48
H -1.83 0.57 0.18
F -0.58 -5.78 -0.12
C 1.00 2.42 0.36
O 0.40 -3.89 0.53
H 0.91 -1.90 1.57
C 0.64 0.13 1.23
C -0.77 3.67 -0.70
SMILES: Nc1ccc(/C(O)=C\C(=O)COC(F)(F)F)cc1